Relaxed molecules: calculated positions (Å); atoms in the order of the SMILES, hydrogens last

COC(=O)/C=N/C(=O)COc1ccccc1:

atom x y z
C1 -0.94 0.79 4.31
O2 -1.10 0.11 3.06
C3 -1.17 0.91 2.00
O4 -1.11 2.12 2.04
C5 -1.35 0.18 0.71
N6 -1.46 -1.08 0.66
C7 -1.66 -1.73 -0.56
O8 -2.73 -1.74 -1.13
C9 -0.47 -2.54 -1.03
O10 0.77 -1.96 -0.69
C11 1.06 -0.75 -1.27
C12 2.16 -0.09 -0.74
C13 2.53 1.14 -1.25
C14 1.80 1.73 -2.29
C15 0.70 1.06 -2.80
C16 0.32 -0.18 -2.30
H17 -0.87 0.01 5.05
H18 -0.03 1.39 4.29
H19 -1.79 1.43 4.50
H20 -1.36 0.83 -0.17
H21 -0.50 -3.50 -0.51
H22 -0.57 -2.72 -2.10
H23 2.72 -0.56 0.06
H24 3.39 1.65 -0.84
H25 2.08 2.69 -2.68
H26 0.12 1.50 -3.60
H27 -0.55 -0.68 -2.72

Bonds of each atom but hydrogen, with their lengths:
C1: O2 1.43, H17 1.08, H18 1.09, H19 1.08
O2: C1 1.43, C3 1.33
C3: O2 1.33, O4 1.21, C5 1.49
O4: C3 1.21
C5: C3 1.49, N6 1.27, H20 1.09
N6: C5 1.27, C7 1.40
C7: N6 1.40, O8 1.21, C9 1.51
O8: C7 1.21
C9: C7 1.51, O10 1.41, H21 1.09, H22 1.09
O10: C9 1.41, C11 1.37
C11: O10 1.37, C12 1.39, C16 1.39
C12: C11 1.39, C13 1.38, H23 1.08
C13: C12 1.38, C14 1.40, H24 1.08
C14: C13 1.40, C15 1.39, H25 1.07
C15: C14 1.39, C16 1.39, H26 1.08
C16: C11 1.39, C15 1.39, H27 1.09

C5=N6 E: C3 and C7 on opposite sides

CC/C=C\c1cccc(C(=O)OC)c1:

atom x y z
C1 2.88 -0.58 -1.96
C2 1.55 -0.10 -2.55
C3 0.61 -1.23 -2.83
C4 -0.51 -1.54 -2.18
C5 -1.08 -0.85 -1.00
C6 -2.47 -0.68 -0.91
C7 -3.04 -0.03 0.17
C8 -2.24 0.45 1.20
C9 -0.86 0.27 1.13
C10 0.05 0.75 2.20
O11 1.25 0.60 2.19
O12 -0.60 1.37 3.19
C13 0.25 1.86 4.24
C14 -0.29 -0.38 0.04
H15 2.73 -1.05 -1.00
H16 3.57 0.25 -1.83
H17 3.35 -1.31 -2.62
H18 1.09 0.63 -1.89
H19 1.75 0.42 -3.50
H20 0.88 -1.86 -3.68
H21 -1.11 -2.37 -2.56
H22 -3.10 -1.06 -1.71
H23 -4.11 0.09 0.22
H24 -2.68 0.96 2.05
H25 0.76 1.03 4.72
H26 -0.41 2.36 4.94
H27 0.98 2.55 3.85
H28 0.78 -0.53 0.04

Bonds of each atom but hydrogen, with their lengths:
C1: C2 1.53, H15 1.08, H16 1.09, H17 1.09
C2: C1 1.53, C3 1.50, H18 1.09, H19 1.10
C3: C2 1.50, C4 1.33, H20 1.09
C4: C3 1.33, C5 1.48, H21 1.09
C5: C4 1.48, C6 1.40, C14 1.39
C6: C5 1.40, C7 1.38, H22 1.09
C7: C6 1.38, C8 1.39, H23 1.08
C8: C7 1.39, C9 1.39, H24 1.08
C9: C8 1.39, C10 1.48, C14 1.39
C10: C9 1.48, O11 1.21, O12 1.34
O11: C10 1.21
O12: C10 1.34, C13 1.44
C13: O12 1.44, H25 1.09, H26 1.08, H27 1.08
C14: C5 1.39, C9 1.39, H28 1.08

C3=C4 Z: C2 and C5 on the same side

CSCOC(=O)CCF:

atom x y z
C1 -1.89 -1.40 1.75
S2 -1.15 -0.04 2.68
C3 0.53 -0.03 2.07
O4 0.76 0.81 0.92
C5 0.57 0.23 -0.28
O6 0.24 -0.91 -0.43
C7 0.84 1.21 -1.39
C8 0.57 0.59 -2.74
F9 0.82 1.53 -3.72
H10 -2.83 -1.61 2.24
H11 -1.25 -2.27 1.80
H12 -2.06 -1.13 0.71
H13 1.14 0.42 2.85
H14 0.86 -1.04 1.85
H15 0.23 2.09 -1.24
H16 1.88 1.53 -1.32
H17 -0.47 0.28 -2.83
H18 1.21 -0.27 -2.92

Bonds of each atom but hydrogen, with their lengths:
C1: S2 1.81, H10 1.08, H11 1.08, H12 1.09
S2: C1 1.81, C3 1.79
C3: S2 1.79, O4 1.44, H13 1.09, H14 1.09
O4: C3 1.44, C5 1.35
C5: O4 1.35, O6 1.20, C7 1.51
O6: C5 1.20
C7: C5 1.51, C8 1.51, H15 1.08, H16 1.09
C8: C7 1.51, F9 1.38, H17 1.09, H18 1.09
F9: C8 1.38

O[C@H](/C=C\C1CCC1)c1ccc(C(F)(F)F)cc1:

atom x y z
O1 -1.99 1.11 2.05
C2 -1.14 0.45 1.12
C3 -0.18 -0.45 1.83
C4 0.06 -1.74 1.56
C5 -0.54 -2.56 0.47
C6 0.42 -3.13 -0.61
C7 -0.42 -4.42 -0.61
C8 -0.94 -4.03 0.78
C9 -0.41 1.50 0.33
C10 0.41 1.10 -0.73
C11 1.10 2.03 -1.49
C12 0.99 3.38 -1.18
C13 1.71 4.39 -2.02
F14 1.98 5.51 -1.34
F15 0.99 4.76 -3.09
F16 2.87 3.92 -2.49
C17 0.19 3.80 -0.13
C18 -0.51 2.86 0.63
H19 -2.36 0.44 2.63
H20 -1.75 -0.13 0.42
H21 0.36 0.03 2.64
H22 0.80 -2.25 2.16
H23 -1.37 -2.06 -0.02
H24 0.52 -2.57 -1.54
H25 1.41 -3.30 -0.19
H26 0.10 -5.37 -0.71
H27 -1.22 -4.38 -1.36
H28 -0.30 -4.43 1.57
H29 -1.98 -4.22 1.03
H30 0.50 0.04 -0.96
H31 1.73 1.71 -2.30
H32 0.11 4.85 0.11
H33 -1.14 3.17 1.44

Bonds of each atom but hydrogen, with their lengths:
O1: C2 1.42, H19 0.96
C2: O1 1.42, C3 1.50, C9 1.50, H20 1.09
C3: C2 1.50, C4 1.34, H21 1.09
C4: C3 1.34, C5 1.49, H22 1.08
C5: C4 1.49, C6 1.55, C8 1.55, H23 1.09
C6: C5 1.55, C7 1.54, H24 1.09, H25 1.09
C7: C6 1.54, C8 1.53, H26 1.09, H27 1.10
C8: C5 1.55, C7 1.53, H28 1.09, H29 1.09
C9: C2 1.50, C10 1.40, C18 1.40
C10: C9 1.40, C11 1.39, H30 1.09
C11: C10 1.39, C12 1.39, H31 1.07
C12: C11 1.39, C13 1.50, C17 1.39
C13: C12 1.50, F14 1.34, F15 1.34, F16 1.34
F14: C13 1.34
F15: C13 1.34
F16: C13 1.34
C17: C12 1.39, C18 1.40, H32 1.08
C18: C9 1.40, C17 1.40, H33 1.07

C2 [C@H]: H20, C3, C9 anticlockwise seen from O1
C3=C4 Z: C2 and C5 on the same side

C[Si](C)(C)c1ccc(-c2ccc(F)cc2)cc1:

atom x y z
C1 -1.52 -3.24 -2.34
Si2 -2.25 -2.11 -1.05
C3 -3.67 -1.14 -1.78
C4 -2.87 -3.10 0.41
C5 -0.94 -0.91 -0.45
C6 -1.20 -0.04 0.62
C7 -0.24 0.86 1.07
C8 1.01 0.94 0.46
C9 2.03 1.89 0.94
C10 2.85 2.57 0.03
C11 3.81 3.47 0.47
C12 3.95 3.69 1.83
F13 4.88 4.55 2.27
C14 3.16 3.03 2.76
C15 2.20 2.14 2.30
C16 1.28 0.08 -0.61
C17 0.32 -0.82 -1.05
H18 -0.68 -3.81 -1.94
H19 -2.27 -3.95 -2.68
H20 -1.17 -2.69 -3.21
H21 -3.35 -0.56 -2.65
H22 -4.48 -1.81 -2.10
H23 -4.09 -0.44 -1.05
H24 -3.66 -3.79 0.10
H25 -2.06 -3.69 0.85
H26 -3.27 -2.46 1.19
H27 -2.16 -0.07 1.11
H28 -0.48 1.53 1.88
H29 2.72 2.42 -1.03
H30 4.45 4.01 -0.22
H31 3.30 3.22 3.81
H32 1.59 1.60 3.02
H33 2.25 0.10 -1.08
H34 0.57 -1.48 -1.88

Bonds of each atom but hydrogen, with their lengths:
C1: Si2 1.86, H18 1.09, H19 1.09, H20 1.09
Si2: C1 1.86, C3 1.87, C4 1.87, C5 1.88
C3: Si2 1.87, H21 1.09, H22 1.10, H23 1.10
C4: Si2 1.87, H24 1.09, H25 1.09, H26 1.09
C5: Si2 1.88, C6 1.40, C17 1.40
C6: C5 1.40, C7 1.39, H27 1.08
C7: C6 1.39, C8 1.39, H28 1.08
C8: C7 1.39, C9 1.47, C16 1.40
C9: C8 1.47, C10 1.40, C15 1.39
C10: C9 1.40, C11 1.39, H29 1.08
C11: C10 1.39, C12 1.38, H30 1.09
C12: C11 1.38, F13 1.34, C14 1.39
F13: C12 1.34
C14: C12 1.39, C15 1.39, H31 1.08
C15: C9 1.39, C14 1.39, H32 1.09
C16: C8 1.40, C17 1.39, H33 1.08
C17: C5 1.40, C16 1.39, H34 1.09

Nc1ccc([C@H]2C[C@H]3CCC[C@@H]2C3)cc1:

atom x y z
N1 3.33 2.96 -2.35
C2 2.27 2.32 -1.71
C3 1.30 1.63 -2.44
C4 0.22 1.04 -1.80
C5 0.06 1.10 -0.41
C6 -1.13 0.50 0.31
C7 -1.94 -0.58 -0.46
C8 -2.20 -1.70 0.56
C9 -1.11 -2.77 0.47
C10 0.28 -2.14 0.54
C11 0.39 -1.10 1.66
C12 -0.82 -0.16 1.68
C13 -2.09 -0.98 1.90
C14 1.02 1.82 0.30
C15 2.11 2.41 -0.32
H16 4.15 3.08 -1.77
H17 3.58 2.54 -3.23
H18 1.39 1.56 -3.51
H19 -0.51 0.52 -2.40
H20 -1.81 1.32 0.53
H21 -1.41 -0.96 -1.33
H22 -2.88 -0.16 -0.83
H23 -3.18 -2.17 0.41
H24 -1.24 -3.48 1.30
H25 -1.21 -3.34 -0.45
H26 0.50 -1.65 -0.41
H27 1.04 -2.91 0.67
H28 0.43 -1.60 2.63
H29 1.32 -0.54 1.55
H30 -0.68 0.60 2.45
H31 -2.95 -0.33 2.07
H32 -2.01 -1.67 2.75
H33 0.93 1.91 1.38
H34 2.84 2.96 0.26

Bonds of each atom but hydrogen, with their lengths:
N1: C2 1.39, H16 1.01, H17 1.01
C2: N1 1.39, C3 1.40, C15 1.40
C3: C2 1.40, C4 1.39, H18 1.08
C4: C3 1.39, C5 1.40, H19 1.08
C5: C4 1.40, C6 1.51, C14 1.39
C6: C5 1.51, C7 1.55, C12 1.55, H20 1.09
C7: C6 1.55, C8 1.54, H21 1.09, H22 1.09
C8: C7 1.54, C9 1.53, C13 1.53, H23 1.10
C9: C8 1.53, C10 1.53, H24 1.10, H25 1.09
C10: C9 1.53, C11 1.53, H26 1.09, H27 1.09
C11: C10 1.53, C12 1.53, H28 1.09, H29 1.09
C12: C6 1.55, C11 1.53, C13 1.53, H30 1.09
C13: C8 1.53, C12 1.53, H31 1.09, H32 1.10
C14: C5 1.39, C15 1.39, H33 1.09
C15: C2 1.40, C14 1.39, H34 1.08